Computed geometry and vibrations (gas phase, Å, at the energy minimum)

C=C(C)c1ccnc(C(F)F)n1, C8H8F2N2:

20
C8H8F2N2
N 0.9461 -0.2121 -0.2406
C 0.2580 0.8996 2.1361
C -0.9135 -0.8490 -2.1992
C -1.3293 -0.2941 -1.0551
H 0.0190 1.3433 3.0935
F 3.4203 -1.5275 0.2007
H -3.1346 -0.5487 0.0882
C -0.7335 0.6201 1.2109
C 3.2586 -0.2051 0.4456
H -2.9400 1.0594 -0.5985
H -3.3831 -0.2937 -1.6394
C -2.7764 -0.0028 -0.7860
C 1.8046 0.0963 0.7178
F 3.6742 0.4621 -0.6573
H 3.8844 0.0784 1.2881
C -0.3477 0.0470 -0.0034
H -1.7658 0.8409 1.4318
H 0.1337 -1.0504 -2.3659
H -1.6224 -1.1048 -2.9735
N 1.5473 0.6412 1.9062

Vibrational wavenumbers, cm⁻¹: 27, 49, 117, 132, 147, 242, 252, 316, 363, 379, 400, 478, 501, 539, 579, 660, 706, 750, 763, 826, 879, 924, 966, 984, 1009, 1011, 1032, 1072, 1112, 1123, 1155, 1199, 1224, 1277, 1334, 1391, 1406, 1412, 1441, 1467, 1494, 1499, 1506, 1591, 1628, 1686, 3033, 3094, 3130, 3137, 3160, 3184, 3227, 3260
Zero-point energy: 94.7 kcal/mol
Entropy at 298.15 K (vibrations below 60 cm^-1 counted as 60): 430.2 J/(mol K)
Rotational constants (GHz): 1.608, 0.626, 0.492

C=C(C)c1ccnc(CF)n1, C8H9FN2:

20
C8H9FN2
C -0.7581 1.1663 -1.3724
C 1.4085 0.6471 -1.7216
H -2.6539 2.0863 -1.0141
H 2.2968 0.7380 -2.3336
H -1.0857 -1.5801 3.0191
H 1.1906 -2.1398 2.8730
H -1.7516 2.7385 -2.4244
C 1.4211 -0.1078 -0.5582
N -0.8532 0.4804 -0.2395
N 0.3267 1.2962 -2.1457
C 0.2427 -0.1713 0.1828
F -2.6945 0.9858 -2.6943
H 1.7594 -2.3563 1.2180
C -2.0054 1.8493 -1.8534
C 0.1518 -0.9419 1.4423
H 2.1968 -0.9062 2.1120
C -1.0112 -1.0185 2.0988
H 2.3179 -0.6194 -0.2467
C 1.3932 -1.6233 1.9384
H -1.8917 -0.5232 1.7197

Vibrational wavenumbers, cm⁻¹: 16, 47, 127, 144, 194, 241, 300, 332, 380, 403, 477, 497, 538, 602, 672, 730, 774, 828, 874, 909, 960, 963, 1008, 1009, 1014, 1036, 1061, 1071, 1141, 1196, 1219, 1273, 1304, 1342, 1401, 1412, 1440, 1465, 1486, 1494, 1505, 1506, 1593, 1623, 1686, 3033, 3087, 3094, 3136, 3155, 3160, 3179, 3226, 3260
Zero-point energy: 99.5 kcal/mol
Entropy at 298.15 K (vibrations below 60 cm^-1 counted as 60): 415.8 J/(mol K)
Rotational constants (GHz): 2.075, 0.726, 0.563

C=C(C)c1ccnc(NC(C)=O)n1, C9H11N3O:

24
C9H11N3O
C -0.3349 0.4986 0.8291
H 2.2507 -2.7822 -0.1257
C -1.4839 1.7126 -0.9534
H -2.4862 1.8783 2.0849
C 1.0403 -1.2437 0.3380
N 1.3725 -1.5055 1.6147
C 1.6195 -2.1961 -1.9450
H 0.9022 -1.4992 -3.7849
H -1.0172 1.0622 -1.6771
H 1.0654 -0.9085 3.5486
H -2.1487 2.4876 -1.3071
H 1.0794 -0.2166 -2.5520
C 0.8095 -0.7127 2.5151
H -0.2686 -1.3219 -2.4453
H -0.4975 0.9403 2.9437
O 2.2868 -3.0654 -2.4662
C -1.8816 2.4533 1.3825
N 0.2264 -0.2963 -0.0975
C -1.2466 1.5636 0.3547
H -2.5247 3.1848 0.9001
H -1.1292 2.9902 1.9615
N 1.6522 -2.0966 -0.5605
C -0.0616 0.3172 2.1804
C 0.7757 -1.2439 -2.7384

Vibrational wavenumbers, cm⁻¹: 40, 46, 81, 114, 144, 207, 220, 238, 239, 319, 376, 399, 403, 480, 480, 540, 568, 571, 659, 702, 712, 747, 763, 811, 855, 858, 945, 954, 994, 1007, 1019, 1033, 1052, 1068, 1071, 1126, 1205, 1231, 1295, 1328, 1334, 1411, 1414, 1434, 1441, 1463, 1481, 1493, 1495, 1506, 1532, 1605, 1633, 1687, 1763, 3036, 3066, 3098, 3136, 3143, 3160, 3176, 3178, 3237, 3258, 3602
Zero-point energy: 121.1 kcal/mol
Entropy at 298.15 K (vibrations below 60 cm^-1 counted as 60): 458.8 J/(mol K)
Rotational constants (GHz): 1.413, 0.532, 0.388

C=C(C)c1ccnc(P(C)C)n1, C9H13N2P:

25
C9H13N2P
H 1.6706 2.5251 0.2038
N -0.1112 0.4221 -0.2478
H 0.8735 2.0539 4.1899
C -1.3594 -1.5937 -0.3267
C -0.5434 -0.6448 -0.9387
C 0.4134 1.2928 3.5604
H 0.9492 1.0369 -2.3474
H -1.7179 -2.4645 -0.8523
H 2.3033 1.2971 1.3138
C -0.1265 -0.7703 -2.3536
C -0.5844 -1.9789 -3.1163
H -0.2008 -1.9492 -4.1328
P 0.0403 2.0384 1.9275
C -0.4863 0.5313 1.0259
H 2.2440 3.0054 1.8060
H -2.3447 -2.0736 1.5259
H 0.9408 0.0923 -3.9491
H -0.2349 -2.8997 -2.6470
N -1.2827 -0.3223 1.6926
H -1.6730 -2.0298 -3.1643
H -0.5145 0.9696 4.0250
C 0.6331 0.1761 -2.9165
H 1.0848 0.4385 3.4760
C 1.7323 2.2230 1.2461
C -1.7054 -1.3759 0.9994

Vibrational wavenumbers, cm⁻¹: 19, 43, 110, 121, 140, 169, 188, 216, 231, 240, 272, 303, 378, 394, 399, 466, 496, 538, 638, 689, 711, 737, 738, 813, 828, 835, 864, 891, 926, 955, 957, 973, 1002, 1004, 1026, 1070, 1123, 1188, 1206, 1241, 1314, 1329, 1330, 1388, 1412, 1438, 1460, 1463, 1467, 1472, 1479, 1493, 1505, 1584, 1607, 1686, 3034, 3036, 3037, 3095, 3122, 3122, 3134, 3146, 3150, 3158, 3171, 3225, 3258
Zero-point energy: 127.6 kcal/mol
Entropy at 298.15 K (vibrations below 60 cm^-1 counted as 60): 471.8 J/(mol K)
Rotational constants (GHz): 1.568, 0.519, 0.406

C=C(C)c1ccnc([SiH3])n1, C7H10N2Si:

20
C7H10N2Si
H -1.6574 2.1165 -2.7603
N 0.8901 -2.1606 0.8417
C -0.1283 -1.1661 -1.0721
H 1.3313 0.5602 3.6565
C -1.2741 1.1560 -2.4257
C 0.8078 -0.9442 1.4169
H -2.0857 0.4289 -2.4776
H 2.8979 -1.2145 3.1753
C -0.7338 1.2709 -1.0305
N 0.3020 0.1534 0.8519
H -0.3565 2.4842 0.6463
C -0.1725 0.0542 -0.4026
H -0.5026 -1.2780 -2.0776
H 0.7214 -1.7449 4.0430
C 0.4177 -2.2499 -0.3986
H -0.5023 0.8344 -3.1262
C -0.7501 2.4264 -0.3567
H -1.1589 3.3190 -0.8085
H 0.4770 -3.2226 -0.8708
Si 1.4769 -0.8232 3.1755

Vibrational wavenumbers, cm⁻¹: 29, 47, 130, 138, 146, 239, 256, 351, 392, 402, 409, 486, 536, 568, 653, 675, 710, 752, 820, 830, 873, 930, 959, 960, 961, 962, 1000, 1007, 1025, 1070, 1123, 1181, 1199, 1244, 1329, 1392, 1413, 1439, 1457, 1493, 1505, 1582, 1607, 1686, 2263, 2267, 2280, 3034, 3095, 3136, 3159, 3172, 3222, 3260
Zero-point energy: 95.6 kcal/mol
Entropy at 298.15 K (vibrations below 60 cm^-1 counted as 60): 422.3 J/(mol K)
Rotational constants (GHz): 2.216, 0.737, 0.559

C=C(C)c1nccc(-c2ccncc2)n1, C12H11N3:

26
C12H11N3
C 0.3379 -2.0990 -0.3355
H 3.0819 2.4834 2.0409
C -1.7147 -0.3935 -0.5276
H -4.8654 0.8630 -1.0760
H -4.2273 -0.8724 -1.2599
H -1.1180 -3.5434 -0.9909
C 1.8141 1.0401 1.0853
C 4.1687 -0.2284 0.6427
C -4.0464 0.1613 -1.0089
C 2.9986 -0.8207 0.1853
N 4.2074 0.9320 1.3009
H -2.2144 2.0730 0.7792
C -2.8340 0.5716 -0.6198
N -1.9546 -1.6759 -0.8471
N -0.5385 0.0972 -0.1288
H 0.8964 1.5773 1.2698
H 5.1227 -0.7088 0.4689
C 1.7832 -0.1784 0.4112
H -3.4282 2.6086 -0.3955
H -1.7321 2.3949 -0.8689
H 3.0516 -1.7550 -0.3548
C -0.9256 -2.5070 -0.7428
C 0.4935 -0.7510 -0.0370
C 3.0370 1.5423 1.5086
H 1.1462 -2.8071 -0.2417
C -2.5402 1.9960 -0.2577

Vibrational wavenumbers, cm⁻¹: 32, 44, 90, 103, 139, 207, 211, 247, 297, 367, 384, 388, 399, 457, 518, 540, 566, 632, 653, 676, 728, 733, 758, 830, 838, 855, 871, 892, 954, 958, 985, 1004, 1006, 1008, 1011, 1022, 1073, 1088, 1101, 1107, 1129, 1205, 1223, 1241, 1253, 1323, 1348, 1370, 1400, 1424, 1440, 1448, 1475, 1482, 1498, 1532, 1591, 1611, 1623, 1649, 1686, 3046, 3112, 3136, 3159, 3173, 3176, 3180, 3203, 3221, 3223, 3259
Zero-point energy: 129.5 kcal/mol
Entropy at 298.15 K (vibrations below 60 cm^-1 counted as 60): 463.1 J/(mol K)
Rotational constants (GHz): 1.384, 0.353, 0.284